Bond strengths of CCc1cn(C)cn1, calculated (gas phase, 298.15 K, ±1.9 kJ/mol)

bond: radicals formed | bond dissociation enthalpy (kJ/mol)
- C-H: CCc1[c]n(C)cn1 + hydrogen atom, [H] | 501.8
- C-H: CCc1cn(C)[c]n1 + hydrogen atom, [H] | 487.4
- C-C: ethyl radical, [CH2]C + Cn1c[c]nc1 | 451.9
- C-H: [CH2]Cc1cn(C)cn1 + hydrogen atom, [H] | 426.4
- C-H: [CH2]n1cnc(CC)c1 + hydrogen atom, [H] | 394.4
- C-H: C[CH]c1cn(C)cn1 + hydrogen atom, [H] | 369.8
- C-C: methyl radical, [CH3] + [CH2]c1cn(C)cn1 | 329.3
- C-N: CCC1=C[N]C=N1 + methyl radical, [CH3] | 327.0